Computed electron affinities of radicals (gas phase, 298.15 K, machine-learned potential, ±0.6 kcal/mol):

radical                              anion                                 electron affinity (kcal/mol)
[O]C(=O)CSSCc1ccc([N+](=O)[O-])cc1   O=C([O-])CSSCc1ccc([N+](=O)[O-])cc1   98.3
O=C(O)[CH]SSCc1ccc([N+](=O)[O-])cc1  O=C(O)[CH-]SSCc1ccc([N+](=O)[O-])cc1  66.0